Conformers, computed (gas phase, atoms numbered as in the SMILES, hydrogens last, from a machine-learned potential, ±0.4 kJ/mol):

CCC[P@@](C)[C@@H]1N[C@H]2CCCC[C@@H]2CCS1:

conformer: shape | energy above the lowest (kJ/mol)
1: C1-C2-C3-P4 -180°; C2-C3-P4-C5 85°; C3-P4-C6-N7 80°; N7 on C8 equatorial; C14 on C13 equatorial | 0.00
2: C1-C2-C3-P4 -64°; C2-C3-P4-C5 -168°; C3-P4-C6-N7 -36° | 1.90
3: C1-C2-C3-P4 -180°; C2-C3-P4-C5 81°; C3-P4-C6-N7 89° | 2.10
4: C1-C2-C3-P4 175°; C2-C3-P4-C5 75°; C3-P4-C6-N7 -159°; N7 on C8 equatorial; C14 on C13 equatorial | 4.47
5: C1-C2-C3-P4 66°; C2-C3-P4-C5 77°; C3-P4-C6-N7 -158°; N7 on C8 equatorial; C14 on C13 equatorial | 6.44

C[N@@]1[C@H](S(C)(=O)=O)[C@@]1(OCC#N)C(F)(F)F:

1: N2-C3-S4-C5 -134°; C3-C8-O9-C10 -91°; C8-O9-C10-C11 -58°; C3-C8-C13-F14 146° | 0.00
2: N2-C3-S4-C5 75°; C3-C8-O9-C10 -86°; C8-O9-C10-C11 -58°; C3-C8-C13-F14 141° | 5.05
3: N2-C3-S4-C5 -133°; C3-C8-O9-C10 -97°; C8-O9-C10-C11 -177°; C3-C8-C13-F14 24° | 9.17
4: N2-C3-S4-C5 -33°; C3-C8-O9-C10 -130°; C8-O9-C10-C11 83°; C3-C8-C13-F14 -103° | 13.29
5: N2-C3-S4-C5 -9°; C3-C8-O9-C10 79°; C8-O9-C10-C11 112°; C3-C8-C13-F14 17° | 15.98

C[N@@]1[C@H](S(C)(=O)=O)[C@]1(OCC#N)C(F)(F)F:

1: N2-C3-S4-C5 6°; C3-C8-O9-C10 -62°; C8-O9-C10-C11 98°; C3-C8-C13-F14 93° | 0.00
2: N2-C3-S4-C5 8°; C3-C8-O9-C10 -74°; C8-O9-C10-C11 151°; C3-C8-C13-F14 -32° | 2.55
3: N2-C3-S4-C5 -160°; C3-C8-O9-C10 -90°; C8-O9-C10-C11 65°; C3-C8-C13-F14 61° | 3.48
4: N2-C3-S4-C5 6°; C3-C8-O9-C10 -74°; C8-O9-C10-C11 -111°; C3-C8-C13-F14 -152° | 7.43
5: N2-C3-S4-C5 4°; C3-C8-O9-C10 166°; C8-O9-C10-C11 -63°; C3-C8-C13-F14 -26° | 7.76

CC[C@@H](COC(F)(F)F)n1nnc(C(N)=O)c1CCO:

1: C1-C2-C3-C4 69°; C2-C3-C4-O5 -174°; C3-C4-O5-C6 -174°; C4-O5-C6-F7 -60°; C2-C3-N10-N11 -51°; hydrogen bond O20-H···O16 1.93 Å | 0.00
2: C1-C2-C3-C4 -55°; C2-C3-C4-O5 -167°; C3-C4-O5-C6 -173°; C4-O5-C6-F7 -179°; C2-C3-N10-N11 -77°; hydrogen bond O20-H···O16 1.93 Å | 2.99
3: C1-C2-C3-C4 177°; C2-C3-C4-O5 -66°; C3-C4-O5-C6 176°; C4-O5-C6-F7 -61°; C2-C3-N10-N11 -42° | 3.81
4: C1-C2-C3-C4 177°; C2-C3-C4-O5 -62°; C3-C4-O5-C6 -100°; C4-O5-C6-F7 -65°; C2-C3-N10-N11 -55° | 10.46
5: C1-C2-C3-C4 -179°; C2-C3-C4-O5 -175°; C3-C4-O5-C6 175°; C4-O5-C6-F7 -62°; C2-C3-N10-N11 110°; hydrogen bond O20-H···O16 1.83 Å | 13.26

CN(C)[C@@H](O)/C=C/C(=O)[C@@H]1CO1:

1: C1-N2-C4-O5 62°; N2-C4-O5-H20 73°; N2-C4-C6-C7 -140°; C6-C7-C8-O9 4°; C7-C8-C10-C11 49° | 0.00
2: C1-N2-C4-O5 -69°; N2-C4-O5-H20 -45°; N2-C4-C6-C7 99°; C6-C7-C8-O9 174°; C7-C8-C10-C11 145° | 7.76
3: C1-N2-C4-O5 68°; N2-C4-O5-H20 -74°; N2-C4-C6-C7 -134°; C6-C7-C8-O9 172°; C7-C8-C10-C11 147° | 10.00
4: C1-N2-C4-O5 -71°; N2-C4-O5-H20 -45°; N2-C4-C6-C7 -123°; C6-C7-C8-O9 175°; C7-C8-C10-C11 136° | 11.10
5: C1-N2-C4-O5 -172°; N2-C4-O5-H20 47°; N2-C4-C6-C7 128°; C6-C7-C8-O9 173°; C7-C8-C10-C11 141° | 12.04

CN(C)[C@@H](O)/C=C/C(=O)[C@H]1CO1:

1: C1-N2-C4-O5 -72°; N2-C4-O5-H20 -44°; N2-C4-C6-C7 -122°; C6-C7-C8-O9 -6°; C7-C8-C10-C11 -44° | 0.00
2: C1-N2-C4-O5 -69°; N2-C4-O5-H20 -47°; N2-C4-C6-C7 97°; C6-C7-C8-O9 -3°; C7-C8-C10-C11 -48° | 1.35
3: C1-N2-C4-O5 64°; N2-C4-O5-H20 52°; N2-C4-C6-C7 128°; C6-C7-C8-O9 -3°; C7-C8-C10-C11 -48° | 4.45
4: C1-N2-C4-O5 62°; N2-C4-O5-H20 71°; N2-C4-C6-C7 -140°; C6-C7-C8-O9 -173°; C7-C8-C10-C11 -141° | 10.21
5: C1-N2-C4-O5 -71°; N2-C4-O5-H20 -44°; N2-C4-C6-C7 -120°; C6-C7-C8-O9 -174°; C7-C8-C10-C11 -137° | 11.03